Relaxed molecules: calculated positions (bohr); atoms in the order of the SMILES, hydrogens last

## C=C(CO/C=C\c1ccc(F)cc1)S(C)(=O)=O

Positions:
C1 2.154 -3.720 6.181
C2 1.433 -1.525 5.186
C3 -1.257 -0.670 4.955
O4 -1.976 -0.235 2.393
C5 -2.134 -2.370 0.966
C6 -2.213 -2.352 -1.563
C7 -2.075 -0.198 -3.288
C8 -1.701 -0.686 -5.863
C9 -1.521 1.254 -7.617
C10 -1.728 3.716 -6.771
F11 -1.556 5.610 -8.450
C12 -2.117 4.289 -4.252
C13 -2.294 2.327 -2.514
S14 3.823 0.659 4.288
C15 3.819 0.590 0.957
O16 6.204 -0.320 5.129
O17 2.974 3.103 5.093
H18 0.762 -5.063 6.851
H19 4.134 -4.177 6.377
H20 -1.511 1.134 5.901
H21 -2.498 -2.082 5.808
H22 -2.224 -4.131 2.009
H23 -2.372 -4.195 -2.431
H24 -1.546 -2.624 -6.497
H25 -1.228 0.882 -9.603
H26 -2.289 6.239 -3.672
H27 -2.618 2.762 -0.550
H28 2.002 1.236 0.259
H29 4.229 -1.323 0.332
H30 5.322 1.874 0.387

## COC(=O)[C@H]1C=C[C@H](B(O)O)C=C1

Positions:
C1 -5.579 -0.903 -5.855
O2 -3.729 -1.524 -3.981
C3 -1.961 0.262 -3.619
O4 -1.882 2.208 -4.792
C5 -0.110 -0.538 -1.575
C6 1.983 1.363 -1.341
C7 2.770 2.279 0.873
C8 1.742 1.464 3.378
B9 3.684 -0.265 4.887
O10 5.561 -1.585 3.718
O11 3.398 -0.497 7.430
C12 -0.651 -0.036 3.087
C13 -1.469 -0.963 0.892
H14 -6.876 -2.487 -5.894
H15 -6.558 0.829 -5.342
H16 -4.683 -0.651 -7.685
H17 0.646 -2.355 -2.225
H18 2.807 2.043 -3.082
H19 4.270 3.673 0.884
H20 1.355 3.119 4.558
H21 5.582 -1.282 1.929
H22 4.595 -1.657 8.143
H23 -1.709 -0.428 4.794
H24 -3.181 -2.077 0.818

## COC/C=C/C=C\Oc1ccccc1

Positions:
C1 5.093 -6.533 1.801
O2 7.434 -5.325 1.387
C3 7.223 -2.655 1.447
C4 5.823 -1.620 -0.780
C5 3.648 -0.338 -0.586
C6 2.274 0.659 -2.735
C7 0.109 1.950 -2.566
O8 -0.902 2.577 -0.274
C9 -3.482 2.832 -0.146
C10 -4.409 4.461 1.698
C11 -6.999 4.757 1.970
C12 -8.663 3.438 0.413
C13 -7.713 1.808 -1.409
C14 -5.117 1.484 -1.698
H15 4.289 -5.974 3.623
H16 5.455 -8.553 1.812
H17 3.727 -6.089 0.318
H18 6.292 -2.053 3.198
H19 9.160 -1.960 1.471
H20 6.641 -1.981 -2.625
H21 2.838 -0.011 1.266
H22 3.035 0.361 -4.609
H23 -0.903 2.657 -4.197
H24 -3.086 5.472 2.881
H25 -7.720 6.026 3.398
H26 -10.680 3.677 0.629
H27 -8.988 0.758 -2.609
H28 -4.379 0.172 -3.077